# Reaction enthalpies from bond strengths (computed, isolated molecules, 298.15 K, bond dissociation enthalpies in kcal/mol, from a machine-learned potential, ±0.6 kcal/mol)

Clc1ccc(C2C3CC32)cc1 + chloromethane, CCl → methane, C + Clc1ccc(C2(Cl)C3CC32)cc1
Broken: H-C in Clc1ccc(C2C3CC32)cc1 92.6, C-Cl in chloromethane, CCl 83.6
Formed: H-C in methane, C 104.7, C-Cl in Clc1ccc(C2(Cl)C3CC32)cc1 77.3
ΔH = 176.2 - 182.0 = -5.8 kcal/mol